# Computed geometry and vibrations of COC(=O)[C@@H]1C=C[C@@H](CC#N)C=C1, C10H11NO2 (isolated molecules, Å, at the energy minimum)

Frequencies (harmonic, cm-1): 26, 33, 65, 102, 120, 155, 158, 189, 258, 335, 353, 370, 382, 431, 468, 538, 584, 602, 639, 721, 753, 807, 828, 916, 932, 935, 959, 990, 997, 1009, 1041, 1061, 1076, 1126, 1186, 1189, 1216, 1218, 1228, 1235, 1290, 1313, 1348, 1353, 1387, 1418, 1450, 1476, 1479, 1497, 1509, 1691, 1739, 1797, 2296, 2995, 3014, 3060, 3067, 3111, 3150, 3158, 3166, 3181, 3196, 3199
Zero-point energy: 506 kJ/mol
Entropy at 298.15 K (vibrations below 60 cm^-1 counted as 60): 469.1 J/(mol K)
Rotational constants (GHz): 2.229, 0.365, 0.327

24
COC(=O)[C@@H]1C=C[C@@H](CC#N)C=C1
C 3.20 -0.24 2.86
O 1.87 -0.29 2.34
C 1.77 -0.79 1.11
O 2.70 -1.19 0.47
C 0.32 -0.82 0.65
C 0.21 -1.38 -0.74
C -0.43 -0.76 -1.73
C -1.12 0.56 -1.59
C -2.61 0.41 -1.94
C -3.30 1.69 -1.95
N -3.82 2.73 -1.95
C -0.95 1.15 -0.22
C -0.32 0.54 0.78
H 3.12 0.20 3.84
H 3.62 -1.24 2.92
H 3.83 0.37 2.21
H -0.18 -1.50 1.35
H 0.71 -2.32 -0.92
H -0.46 -1.23 -2.71
H -0.69 1.26 -2.33
H -3.09 -0.24 -1.21
H -2.72 -0.05 -2.92
H -1.39 2.13 -0.05
H -0.25 1.01 1.75